**Bond strengths (computed, gas phase, 298.15 K, ±0.4 kcal/mol)**

**N#CCB(O)O**

{"bond": "C-H", "radicals_formed": "N#C[CH]B(O)O + [H]", "bond_dissociation_enthalpy_kcal_per_mol": 91.9}
{"bond": "C-B", "radicals_formed": "[CH2]C#N + O[B]O", "bond_dissociation_enthalpy_kcal_per_mol": 100.5}
{"bond": "O-H", "radicals_formed": "N#CCB([O])O + [H]", "bond_dissociation_enthalpy_kcal_per_mol": 117.8}
{"bond": "C-C", "radicals_formed": "[C]#N + [CH2]B(O)O", "bond_dissociation_enthalpy_kcal_per_mol": 119.9}
{"bond": "B-O", "radicals_formed": "N#CC[B]O + [OH]", "bond_dissociation_enthalpy_kcal_per_mol": 151.1}

**N#CCC(F)(F)F**

{"bond": "C-C", "radicals_formed": "[CH2]C#N + F[C](F)F", "bond_dissociation_enthalpy_kcal_per_mol": 88.9}
{"bond": "C-H", "radicals_formed": "N#C[CH]C(F)(F)F + [H]", "bond_dissociation_enthalpy_kcal_per_mol": 97.4}
{"bond": "C-C", "radicals_formed": "[C]#N + [CH2]C(F)(F)F", "bond_dissociation_enthalpy_kcal_per_mol": 118.1}
{"bond": "C-F", "radicals_formed": "N#CC[C](F)F + [F]", "bond_dissociation_enthalpy_kcal_per_mol": 126.9}

**N#CCC(F)F**

{"bond": "C-C", "radicals_formed": "[CH2]C#N + F[CH]F", "bond_dissociation_enthalpy_kcal_per_mol": 85.6}
{"bond": "C-H", "radicals_formed": "N#C[CH]C(F)F + [H]", "bond_dissociation_enthalpy_kcal_per_mol": 96.1}
{"bond": "C-H", "radicals_formed": "N#CC[C](F)F + [H]", "bond_dissociation_enthalpy_kcal_per_mol": 102.7}
{"bond": "C-C", "radicals_formed": "[C]#N + [CH2]C(F)F", "bond_dissociation_enthalpy_kcal_per_mol": 119.4}
{"bond": "C-F", "radicals_formed": "N#CC[CH]F + [F]", "bond_dissociation_enthalpy_kcal_per_mol": 120.6}

**N#CCc1ccncc1**

{"bond": "C-H", "radicals_formed": "N#C[CH]c1ccncc1 + [H]", "bond_dissociation_enthalpy_kcal_per_mol": 83.0}
{"bond": "C-C", "radicals_formed": "[CH2]C#N + [c]1ccncc1", "bond_dissociation_enthalpy_kcal_per_mol": 93.4}
{"bond": "C-C", "radicals_formed": "[C]#N + [CH2]c1ccncc1", "bond_dissociation_enthalpy_kcal_per_mol": 106.8}
{"bond": "C-H", "radicals_formed": "N#CCc1c[c]ncc1 + [H]", "bond_dissociation_enthalpy_kcal_per_mol": 106.8}
{"bond": "C-H", "radicals_formed": "N#CCc1[c]cncc1 + [H]", "bond_dissociation_enthalpy_kcal_per_mol": 113.7}

**C=C(C)CC(=N)N**

{"bond": "C-C", "radicals_formed": "[CH2]C(=C)C + N=[C]N", "bond_dissociation_enthalpy_kcal_per_mol": 77.8}
{"bond": "C-H", "radicals_formed": "C=C(C)[CH]C(=N)N + [H]", "bond_dissociation_enthalpy_kcal_per_mol": 86.2}
{"bond": "C-H", "radicals_formed": "[CH2]C(=C)CC(=N)N + [H]", "bond_dissociation_enthalpy_kcal_per_mol": 89.4}
{"bond": "C-C", "radicals_formed": "C=[C]C + [CH2]C(=N)N", "bond_dissociation_enthalpy_kcal_per_mol": 93.0}
{"bond": "N-H", "radicals_formed": "C=C(C)CC(=[N])N + [H]", "bond_dissociation_enthalpy_kcal_per_mol": 95.8}
{"bond": "C-N", "radicals_formed": "C=C(C)C[C]=N + [NH2]", "bond_dissociation_enthalpy_kcal_per_mol": 98.5}
{"bond": "C-C", "radicals_formed": "C=[C]CC(=N)N + [CH3]", "bond_dissociation_enthalpy_kcal_per_mol": 100.7}
{"bond": "N-H", "radicals_formed": "C=C(C)CC([NH])=N + [H]", "bond_dissociation_enthalpy_kcal_per_mol": 101.2}
{"bond": "C-H", "radicals_formed": "[CH]=C(C)CC(=N)N + [H]", "bond_dissociation_enthalpy_kcal_per_mol": 112.2}

**C=CCCC(=N)N**

{"bond": "C-C", "radicals_formed": "[CH2]C=C + [CH2]C(=N)N", "bond_dissociation_enthalpy_kcal_per_mol": 67.9}
{"bond": "C-H", "radicals_formed": "C=C[CH]CC(=N)N + [H]", "bond_dissociation_enthalpy_kcal_per_mol": 84.4}
{"bond": "C-C", "radicals_formed": "[CH2]CC=C + N=[C]N", "bond_dissociation_enthalpy_kcal_per_mol": 89.7}
{"bond": "C-H", "radicals_formed": "C=CC[CH]C(=N)N + [H]", "bond_dissociation_enthalpy_kcal_per_mol": 91.6}
{"bond": "N-H", "radicals_formed": "C=CCCC(=[N])N + [H]", "bond_dissociation_enthalpy_kcal_per_mol": 95.7}
{"bond": "C-N", "radicals_formed": "C=CCC[C]=N + [NH2]", "bond_dissociation_enthalpy_kcal_per_mol": 95.9}
{"bond": "C-C", "radicals_formed": "[CH]=C + [CH2]CC(=N)N", "bond_dissociation_enthalpy_kcal_per_mol": 100.1}
{"bond": "N-H", "radicals_formed": "C=CCCC([NH])=N + [H]", "bond_dissociation_enthalpy_kcal_per_mol": 100.7}
{"bond": "C-H", "radicals_formed": "C=[C]CCC(=N)N + [H]", "bond_dissociation_enthalpy_kcal_per_mol": 107.8}
{"bond": "C-H", "radicals_formed": "[CH]=CCCC(=N)N + [H]", "bond_dissociation_enthalpy_kcal_per_mol": 111.7}

**CC#CCC(=N)N**

{"bond": "C-C", "radicals_formed": "[CH2]C#CC + N=[C]N", "bond_dissociation_enthalpy_kcal_per_mol": 78.5}
{"bond": "C-H", "radicals_formed": "CC#C[CH]C(=N)N + [H]", "bond_dissociation_enthalpy_kcal_per_mol": 83.2}
{"bond": "C-H", "radicals_formed": "[CH2]C#CCC(=N)N + [H]", "bond_dissociation_enthalpy_kcal_per_mol": 91.4}
{"bond": "N-H", "radicals_formed": "CC#CCC(=[N])N + [H]", "bond_dissociation_enthalpy_kcal_per_mol": 96.4}
{"bond": "C-N", "radicals_formed": "CC#CC[C]=N + [NH2]", "bond_dissociation_enthalpy_kcal_per_mol": 99.2}
{"bond": "N-H", "radicals_formed": "CC#CCC([NH])=N + [H]", "bond_dissociation_enthalpy_kcal_per_mol": 100.2}
{"bond": "C-C", "radicals_formed": "[C]#CC + [CH2]C(=N)N", "bond_dissociation_enthalpy_kcal_per_mol": 117.8}
{"bond": "C-C", "radicals_formed": "[CH3] + [C]#CCC(=N)N", "bond_dissociation_enthalpy_kcal_per_mol": 126.2}

**CC(=O)CC(=N)N**

{"bond": "C-C", "radicals_formed": "C[C]=O + [CH2]C(=N)N", "bond_dissociation_enthalpy_kcal_per_mol": 77.4}
{"bond": "C-C", "radicals_formed": "[CH2]C(C)=O + N=[C]N", "bond_dissociation_enthalpy_kcal_per_mol": 84.7}
{"bond": "C-C", "radicals_formed": "[CH3] + N=C(N)C[C]=O", "bond_dissociation_enthalpy_kcal_per_mol": 85.6}
{"bond": "C-H", "radicals_formed": "CC(=O)[CH]C(=N)N + [H]", "bond_dissociation_enthalpy_kcal_per_mol": 87.6}
{"bond": "N-H", "radicals_formed": "CC(=O)CC(=[N])N + [H]", "bond_dissociation_enthalpy_kcal_per_mol": 95.9}
{"bond": "C-H", "radicals_formed": "[CH2]C(=O)CC(=N)N + [H]", "bond_dissociation_enthalpy_kcal_per_mol": 96.0}
{"bond": "C-N", "radicals_formed": "CC(=O)C[C]=N + [NH2]", "bond_dissociation_enthalpy_kcal_per_mol": 98.0}
{"bond": "N-H", "radicals_formed": "CC(=O)CC([NH])=N + [H]", "bond_dissociation_enthalpy_kcal_per_mol": 101.6}